## Computed bond lengths and angles of O=[N+]([O-])c1ccc([C@H]2C[C@@H]2CCO)cc1 (isolated molecules, atoms numbered as in the SMILES, hydrogens last)

bond: length (Å)
O1=N2: 1.223
N2-O3: 1.223
N2-C4: 1.464
C4:C5: 1.387
C5:C6: 1.386
C6:C7: 1.399
C7-C8: 1.478
C8-C9: 1.510
C9-C10: 1.496
C10-C11: 1.505
C11-C12: 1.514
C12-O13: 1.423
C7:C14: 1.397
C14:C15: 1.387
C15:C4: 1.386
C10-C8: 1.510

angle: value (degrees)
O1-N2-O3: 124.6
O1-N2-C4: 117.7
O3-N2-C4: 117.7
N2-C4-C5: 118.9
N2-C4-C15: 119.1
C5-C4-C15: 121.9
C4-C5-C6: 118.7
C5-C6-C7: 121.1
C6-C7-C8: 122.2
C6-C7-C14: 118.5
C8-C7-C14: 119.3
C7-C8-C9: 121.5
C7-C8-C10: 120.1
C9-C8-C10: 59.4